## Reaction enthalpies from bond strengths, computed (isolated molecules, 298.15 K, bond dissociation enthalpies in kJ/mol, ±2 kJ/mol)

CSN1CCCC1 + O (water) -> CSN1CCCC1O + [H][H] (hydrogen)
Broken: C-H in CSN1CCCC1 380.3, O-H in O (water) 496.4
Formed: C-O in CSN1CCCC1O 393.2, H-H in [H][H] (hydrogen) 435.4
ΔH = 876.7 - 828.6 = 48.1 kJ/mol

O=C=Cc1cccs1 + CCl (chloromethane) -> CC=C=O + Clc1cccs1 (2-chlorothiophene)
Broken: C-C in O=C=Cc1cccs1 466.2, C-Cl in CCl (chloromethane) 349.7
Formed: C-C in CC=C=O 385.8, C-Cl in Clc1cccs1 (2-chlorothiophene) 409.4
ΔH = 815.9 - 795.2 = 20.7 kJ/mol